## Bonds broken and formed (calculated, gas phase, 298.15 K, bond dissociation enthalpies in kJ/mol, from a machine-learned potential, ±2 kJ/mol)

N#CC(=O)C(=O)c1ccco1 + [H][H] (hydrogen) → N#CC(=O)C=O + c1ccoc1 (furan): ΔH 8.1 kJ/mol
  broken: C-C in N#CC(=O)C(=O)c1ccco1 435.9, H-H in [H][H] (hydrogen) 435.4
  formed: C-H in N#CC(=O)C=O 361.5, C-H in c1ccoc1 (furan) 501.7